## Electron affinities of radicals, calculated (gas phase, 298.15 K, from a machine-learned potential, ±2 kJ/mol)

| radical | anion | electron affinity (kJ/mol) |
| --- | --- | --- |
| Cc1ccc2cc(C)c(S([NH])(=O)=O)cc2c1 | Cc1ccc2cc(C)c(S([NH-])(=O)=O)cc2c1 | 336.2 |
| C=CC[N]C=COC(C)=O | C=CC[N-]C=COC(C)=O | 145.2 |
| [CH2]C(=O)OC=CNCC=C | C=CCNC=COC([CH2-])=O | 201.4 |
| [CH2]C(=O)Nc1ncc(S(C)(=O)=O)cn1 | [CH2-]C(=O)Nc1ncc(S(C)(=O)=O)cn1 | 234.8 |
| CC(=O)[N]c1ncc(S(C)(=O)=O)cn1 | CC(=O)[N-]c1ncc(S(C)(=O)=O)cn1 | 365.3 |
| [CH2]S(=O)(=O)c1cnc(NC(C)=O)nc1 | [CH2-]S(=O)(=O)c1cnc(NC(C)=O)nc1 | 276.9 |
| CSC(=O)[CH]c1ccc(C#N)cc1 | CSC(=O)[CH-]c1ccc(C#N)cc1 | 271.9 |
| [O]C(=O)CC=NCO | O=C([O-])CC=NCO | 393.8 |
| O=C(O)[CH]C=NCO | O=C(O)[CH-]C=NCO | 275.6 |
| [NH]NC1CCN1CCc1cnc2ccccc2n1 | [NH-]NC1CCN1CCc1cnc2ccccc2n1 | 75.0 |
| N[N]C1CCN1CCc1cnc2ccccc2n1 | N[N-]C1CCN1CCc1cnc2ccccc2n1 | 75.4 |
| C[N]C(=O)NCS(C)(=O)=O | C[N-]C(=O)NCS(C)(=O)=O | 295.8 |
| CNC(=O)[N]CS(C)(=O)=O | CNC(=O)[N-]CS(C)(=O)=O | 314.1 |
| CNC(=O)N[CH]S(C)(=O)=O | CNC(=O)N[CH-]S(C)(=O)=O | 217.1 |
| [CH2]S(=O)(=O)CNC(=O)NC | [CH2-]S(=O)(=O)CNC(=O)NC | 259.4 |
| CC(C[CH]C(=O)O)C1CC1 | CC(C[CH-]C(=O)O)C1CC1 | 168.2 |
| CC(CCC([O])=O)C1CC1 | CC(CCC(=O)[O-])C1CC1 | 331.2 |